Vibrations of ON(/C=N/c1ccc2ccccc2n1)[C@@H]1CCC[C@@H]2NCN[C@@H]21, C17H21N5O, computed (isolated molecules, harmonic)

Frequencies (harmonic, cm-1): 11, 19, 40, 61, 84, 112, 118, 164, 174, 180, 219, 222, 242, 284, 312, 332, 351, 374, 407, 413, 443, 473, 479, 481, 516, 530, 551, 558, 569, 619, 634, 644, 680, 698, 725, 768, 783, 797, 798, 810, 835, 848, 861, 882, 884, 900, 914, 927, 946, 948, 969, 979, 983, 993, 997, 1002, 1010, 1038, 1047, 1058, 1094, 1107, 1129, 1131, 1143, 1157, 1161, 1165, 1181, 1194, 1217, 1230, 1252, 1265, 1276, 1283, 1291, 1314, 1329, 1335, 1347, 1351, 1362, 1371, 1377, 1382, 1402, 1407, 1413, 1422, 1434, 1443, 1469, 1470, 1490, 1498, 1500, 1506, 1544, 1547, 1554, 1604, 1625, 1652, 1668, 3011, 3021, 3044, 3047, 3051, 3056, 3073, 3090, 3099, 3101, 3105, 3172, 3178, 3185, 3199, 3205, 3208, 3213, 3455, 3509, 3555
Zero-point energy: 10.128 eV
Entropy at 298.15 K (vibrations below 60 cm^-1 counted as 60): 584.6 J/(mol K)
Rotational constants (GHz): 0.534, 0.120, 0.111